Bonds broken and formed (calculated, isolated molecules, 298.15 K, bond dissociation enthalpies in kJ/mol, ±2 kJ/mol):

OCc1ncc(F)cn1 + ClCl (chlorine) -> Fc1cnc(Cl)nc1 + OCCl
Broken: C-C in OCc1ncc(F)cn1 422, Cl-Cl in ClCl (chlorine) 242
Formed: C-Cl in Fc1cnc(Cl)nc1 392, C-Cl in OCCl 348
ΔH = 664 - 740 = -76 kJ/mol

OCc1ncc(S)cn1 + C (methane) -> Cc1cnc(CO)nc1 + S (hydrogen sulfide)
Broken: C-S in OCc1ncc(S)cn1 371, C-H in C (methane) 438
Formed: C-C in Cc1cnc(CO)nc1 444, S-H in S (hydrogen sulfide) 380
ΔH = 809 - 824 = -15 kJ/mol

Oc1cnc(F)nc1 + ClCl (chlorine) -> Cl (hydrogen chloride) + Oc1cnc(F)nc1Cl
Broken: H-C in Oc1cnc(F)nc1 448, Cl-Cl in ClCl (chlorine) 242
Formed: H-Cl in Cl (hydrogen chloride) 431, C-Cl in Oc1cnc(F)nc1Cl 392
ΔH = 690 - 823 = -133 kJ/mol

Oc1ncc(S)cn1 + [H][H] (hydrogen) -> Sc1cncnc1 + O (water)
Broken: C-O in Oc1ncc(S)cn1 496, H-H in [H][H] (hydrogen) 435
Formed: C-H in Sc1cncnc1 459, O-H in O (water) 496
ΔH = 931 - 955 = -24 kJ/mol

Sc1cnc(S)nc1 + O (water) -> Oc1ncc(S)cn1 + S (hydrogen sulfide)
Broken: C-S in Sc1cnc(S)nc1 367, O-H in O (water) 496
Formed: C-O in Oc1ncc(S)cn1 496, S-H in S (hydrogen sulfide) 380
ΔH = 863 - 876 = -13 kJ/mol

Sc1ncc(Cl)cn1 + CCl (chloromethane) -> Cc1nc(S)ncc1Cl + Cl (hydrogen chloride)
Broken: C-H in Sc1ncc(Cl)cn1 453, C-Cl in CCl (chloromethane) 350
Formed: C-C in Cc1nc(S)ncc1Cl 430, H-Cl in Cl (hydrogen chloride) 431
ΔH = 803 - 861 = -58 kJ/mol